Conformers (calculated, gas phase, atoms numbered as in the SMILES, hydrogens last, from a machine-learned potential, ±0.4 kJ/mol):

C=C(C)/N=C/C=C\C1CC1:

conformer: shape, relative energy (kJ/mol)
1: C1-C2-N4-C5 53°; N4-C5-C6-C7 1°; C6-C7-C8-C9 -147°, 0.00
2: C1-C2-N4-C5 53°; N4-C5-C6-C7 177°; C6-C7-C8-C9 131°, 2.05
3: C1-C2-N4-C5 -179°; N4-C5-C6-C7 -179°; C6-C7-C8-C9 36°, 5.63
4: C1-C2-N4-C5 -53°; N4-C5-C6-C7 -180°; C6-C7-C8-C9 36°, 6.19

C=C(C)/N=C\C=C/C1CC1:

1: C1-C2-N4-C5 71°; N4-C5-C6-C7 -177°; C6-C7-C8-C9 147°, 0.00
2: C1-C2-N4-C5 71°; N4-C5-C6-C7 -178°; C6-C7-C8-C9 121°, 9.31

C=C(C)/N=C/C=C/C1CCC1:

1: C1-C2-N4-C5 55°; N4-C5-C6-C7 -179°; C6-C7-C8-C9 -128°, 0.00
2: C1-C2-N4-C5 54°; N4-C5-C6-C7 180°; C6-C7-C8-C9 116°, 1.33
3: C1-C2-N4-C5 54°; N4-C5-C6-C7 -179°; C6-C7-C8-C9 131°, 3.97
4: C1-C2-N4-C5 53°; N4-C5-C6-C7 179°; C6-C7-C8-C9 6°, 5.62

C=C(C)/N=C/C=C\C1CCC1:

1: C1-C2-N4-C5 -179°; N4-C5-C6-C7 -179°; C6-C7-C8-C9 130°, 0.00
2: C1-C2-N4-C5 54°; N4-C5-C6-C7 -180°; C6-C7-C8-C9 127°, 0.03
3: C1-C2-N4-C5 180°; N4-C5-C6-C7 -178°; C6-C7-C8-C9 70°, 8.18
4: C1-C2-N4-C5 55°; N4-C5-C6-C7 -179°; C6-C7-C8-C9 76°, 8.79

C=C(C)/N=C\C=C\CC(C)=O:

1: C1-C2-N4-C5 -72°; N4-C5-C6-C7 180°; C6-C7-C8-C9 -129°; C7-C8-C9-C10 170°, 0.00
2: C1-C2-N4-C5 71°; N4-C5-C6-C7 180°; C6-C7-C8-C9 -131°; C7-C8-C9-C10 170°, 0.08
3: C1-C2-N4-C5 -70°; N4-C5-C6-C7 179°; C6-C7-C8-C9 113°; C7-C8-C9-C10 -87°, 0.61
4: C1-C2-N4-C5 -71°; N4-C5-C6-C7 180°; C6-C7-C8-C9 -112°; C7-C8-C9-C10 87°, 0.88
5: C1-C2-N4-C5 -70°; N4-C5-C6-C7 178°; C6-C7-C8-C9 -115°; C7-C8-C9-C10 -49°, 3.22

C=C(C)/N=C/C=C/CF:

1: C1-C2-N4-C5 -54°; N4-C5-C6-C7 -179°; C6-C7-C8-F9 0°, 0.00
2: C1-C2-N4-C5 -54°; N4-C5-C6-C7 -5°; C6-C7-C8-F9 0°, 7.85
3: C1-C2-N4-C5 54°; N4-C5-C6-C7 11°; C6-C7-C8-F9 -126°, 11.19
4: C1-C2-N4-C5 55°; N4-C5-C6-C7 -6°; C6-C7-C8-F9 125°, 11.30